**Calculated conformers of Nc1ccc([C@H](F)CC(=O)O)cc1 (isolated molecules, atoms numbered as in the SMILES, hydrogens last, machine-learned potential, ±0.004 eV)**

conformer: shape, ΔE (eV)
1: H14-N1-C2-C3 156°; C4-C5-C6-F7 -140°; C5-C6-C8-C9 -71°; C6-C8-C9-O10 -24°; C8-C9-O11-H21 178°, 0.000
2: H14-N1-C2-C3 156°; C4-C5-C6-F7 -136°; C5-C6-C8-C9 -173°; C6-C8-C9-O10 33°; C8-C9-O11-H21 -178°, 0.014
3: H14-N1-C2-C3 157°; C4-C5-C6-F7 -134°; C5-C6-C8-C9 178°; C6-C8-C9-O10 -132°; C8-C9-O11-H21 180°, 0.030
4: H14-N1-C2-C3 -26°; C4-C5-C6-F7 51°; C5-C6-C8-C9 -60°; C6-C8-C9-O10 128°; C8-C9-O11-H21 180°, 0.038
5: H14-N1-C2-C3 -155°; C4-C5-C6-F7 31°; C5-C6-C8-C9 53°; C6-C8-C9-O10 44°; C8-C9-O11-H21 -179°, 0.119